Conformers of C=CCC[C@@H](Br)C(F)F (computed, isolated molecules, atoms numbered as in the SMILES, hydrogens last, from a machine-learned potential, ±0.4 kJ/mol)

conformer: shape | energy above the lowest (kJ/mol)
- 1: C1-C2-C3-C4 -115°; C2-C3-C4-C5 61°; C3-C4-C5-Br6 68°; C4-C5-C7-F8 -51° | 0.0
- 2: C1-C2-C3-C4 119°; C2-C3-C4-C5 177°; C3-C4-C5-Br6 68°; C4-C5-C7-F8 -51° | 4.4
- 3: C1-C2-C3-C4 2°; C2-C3-C4-C5 179°; C3-C4-C5-Br6 69°; C4-C5-C7-F8 -51° | 5.1
- 4: C1-C2-C3-C4 -112°; C2-C3-C4-C5 62°; C3-C4-C5-Br6 66°; C4-C5-C7-F8 178° | 5.3
- 5: C1-C2-C3-C4 11°; C2-C3-C4-C5 70°; C3-C4-C5-Br6 69°; C4-C5-C7-F8 59° | 6.3

18
C=CCC[C@@H](Br)C(F)F conformer 1, 0.0 kJ/mol
C 1.1098 1.6051 1.8857
C 0.4483 1.7322 0.7360
C -0.8937 1.1294 0.4610
C -0.8372 0.0738 -0.6445
C 0.0582 -1.0994 -0.3009
Br -0.6805 -2.1562 1.1602
C 0.2894 -2.0359 -1.4660
F -0.8802 -2.3989 -2.0414
F 1.0084 -1.3701 -2.4121
H 2.0833 2.0517 2.0274
H 0.6864 1.0550 2.7163
H 0.9056 2.2861 -0.0784
H -1.2953 0.6884 1.3739
H -1.5884 1.9096 0.1443
H -0.4394 0.5236 -1.5583
H -1.8376 -0.2920 -0.8709
H 1.0287 -0.7658 0.0599
H 0.8341 -2.9367 -1.1920

18
C=CCC[C@@H](Br)C(F)F conformer 2, 4.4 kJ/mol
C -2.6199 -0.2746 -1.9414
C -1.3556 0.1140 -1.7870
C -0.7900 0.6522 -0.5104
C 0.3532 -0.2152 0.0088
C 0.9982 0.3417 1.2619
Br -0.2113 0.2598 2.7873
C 2.2687 -0.3834 1.6526
F 2.0733 -1.7205 1.6901
F 3.2069 -0.1429 0.6952
H -3.3286 -0.2092 -1.1259
H -2.9794 -0.6619 -2.8834
H -0.6709 0.0340 -2.6251
H -1.5777 0.7191 0.2406
H -0.4136 1.6664 -0.6764
H 0.0017 -1.2282 0.2018
H 1.1351 -0.2835 -0.7522
H 1.2414 1.3964 1.1506
H 2.6685 -0.0644 2.6129

18
C=CCC[C@@H](Br)C(F)F conformer 3, 5.1 kJ/mol
C -1.7439 -2.2116 -0.2989
C -1.7074 -1.4586 0.7996
C -0.7924 -0.2963 1.0436
C 0.1307 0.0296 -0.1175
C 1.0195 1.2263 0.1545
Br 2.3501 0.8399 1.5249
C 1.7653 1.6995 -1.0756
F 2.4063 0.6730 -1.6787
F 0.8550 2.1802 -1.9667
H -2.4386 -3.0344 -0.3805
H -1.0892 -2.0369 -1.1409
H -2.3909 -1.6892 1.6091
H -1.3993 0.5827 1.2831
H -0.1991 -0.4990 1.9389
H -0.4632 0.2669 -1.0037
H 0.7563 -0.8270 -0.3663
H 0.4521 2.0701 0.5416
H 2.4886 2.4847 -0.8664

18
C=CCC[C@@H](Br)C(F)F conformer 4, 5.3 kJ/mol
C -0.0971 -2.6683 0.3560
C -0.1157 -1.8327 -0.6815
C 0.9185 -0.7802 -0.9345
C 0.3590 0.6340 -0.7713
C -0.1366 0.9253 0.6334
Br 1.3306 0.9356 1.9073
C -0.8772 2.2393 0.6996
F -1.3484 2.4770 1.9442
F -0.0739 3.2756 0.3605
H 0.7038 -2.6369 1.0835
H -0.8752 -3.4036 0.5014
H -0.9374 -1.8866 -1.3892
H 1.3022 -0.8777 -1.9516
H 1.7596 -0.9182 -0.2551
H 1.1115 1.3728 -1.0449
H -0.4886 0.7664 -1.4527
H -0.8088 0.1435 0.9820
H -1.7264 2.2348 0.0129